# Geometry and vibrations of C1=C([C@H]2CO2)[C@@H]1[C@H]1CO1, C7H8O2, computed (gas phase, Å, at the energy minimum)

Vibrational wavenumbers, cm⁻¹: 52, 64, 92, 171, 237, 284, 390, 485, 501, 537, 700, 749, 841, 844, 853, 879, 942, 960, 981, 1061, 1081, 1095, 1112, 1149, 1159, 1159, 1172, 1184, 1234, 1280, 1283, 1324, 1397, 1464, 1521, 1534, 1831, 3077, 3106, 3115, 3129, 3162, 3201, 3214, 3291
Zero-point energy: 352.3 kJ/mol
Entropy at 298.15 K (vibrations below 60 cm^-1 counted as 60): 388.4 J/(mol K)
Rotational constants (GHz): 3.289, 1.011, 0.843

17
C1=C([C@H]2CO2)[C@@H]1[C@H]1CO1
H -2.994 -1.135 1.779
C 0.998 -0.298 -0.073
H -1.429 -0.177 1.949
C 1.395 2.242 -0.120
O -2.365 -0.075 0.050
H 1.506 -0.292 0.890
H 0.568 1.032 -1.751
C 0.881 -1.600 -0.824
C 1.110 0.989 -0.812
H -2.143 -2.147 -0.355
H 1.060 3.180 -0.543
C -2.124 -0.700 1.305
H 1.412 -2.345 -1.387
H 1.532 2.227 0.955
O 2.418 1.572 -0.862
C -1.618 -1.299 0.066
C -0.208 -1.171 -0.269